## Bond dissociation enthalpies, computed (isolated molecules, 298.15 K, machine-learned potential, ±2 kJ/mol)

### ClC(c1ccccc1)C1CO1

| bond | radicals formed | bond dissociation enthalpy (kJ/mol) |
| --- | --- | --- |
| C-Cl | [Cl] + [CH](c1ccccc1)C1CO1 | 296.4 |
| C-C | Cl[CH]c1ccccc1 + [CH]1CO1 | 344.1 |
| C-H | Cl[C](c1ccccc1)C1CO1 + [H] | 361.6 |
| C-C | Cl[CH]C1CO1 + [c]1ccccc1 | 413.4 |
| C-H | ClC([C]1CO1)c1ccccc1 + [H] | 427.2 |
| C-H | ClC(c1ccccc1)C1[CH]O1 + [H] | 435.8 |
| C-H | ClC(c1c[c]ccc1)C1CO1 + [H] | 472.0 |
| C-H | ClC(c1cc[c]cc1)C1CO1 + [H] | 472.8 |
| C-H | ClC(c1[c]cccc1)C1CO1 + [H] | 473.6 |

### ClCC(c1ccccc1)c1cccs1

| bond | radicals formed | bond dissociation enthalpy (kJ/mol) |
| --- | --- | --- |
| C-C | [CH2]Cl + [CH](c1ccccc1)c1cccs1 | 282.2 |
| C-H | ClC[C](c1ccccc1)c1cccs1 + [H] | 331.2 |
| C-Cl | [Cl] + [CH2]C(c1ccccc1)c1cccs1 | 354.9 |
| C-C | ClC[CH]c1cccs1 + [c]1ccccc1 | 360.8 |
| C-C | ClC[CH]c1ccccc1 + [c]1cccs1 | 394.6 |
| C-H | Cl[CH]C(c1ccccc1)c1cccs1 + [H] | 407.3 |
| C-H | ClCC(c1[c]cccc1)c1cccs1 + [H] | 467.7 |
| C-H | ClCC(c1c[c]ccc1)c1cccs1 + [H] | 471.8 |
| C-H | ClCC(c1cc[c]cc1)c1cccs1 + [H] | 472.4 |
| C-H | ClCC(c1ccccc1)c1c[c]cs1 + [H] | 482.6 |
| C-H | ClCC(c1ccccc1)c1[c]ccs1 + [H] | 482.7 |
| C-H | ClCC(c1ccccc1)c1cc[c]s1 + [H] | 491.1 |

### FC(F)(F)Cc1ccccc1

| bond | radicals formed | bond dissociation enthalpy (kJ/mol) |
| --- | --- | --- |
| C-C | F[C](F)F + [CH2]c1ccccc1 | 371.3 |
| C-H | FC(F)(F)[CH]c1ccccc1 + [H] | 383.5 |
| C-C | [CH2]C(F)(F)F + [c]1ccccc1 | 441.3 |
| C-H | FC(F)(F)Cc1c[c]ccc1 + [H] | 472.5 |
| C-H | FC(F)(F)Cc1cc[c]cc1 + [H] | 472.9 |
| C-H | FC(F)(F)Cc1[c]cccc1 + [H] | 473.2 |
| C-F | [F] + F[C](F)Cc1ccccc1 | 534.3 |

### FC(F)(F)c1ccc(Cc2ccccc2)cc1

| bond | radicals formed | bond dissociation enthalpy (kJ/mol) |
| --- | --- | --- |
| C-H | FC(F)(F)c1ccc([CH]c2ccccc2)cc1 + [H] | 347.8 |
| C-C | [CH2]c1ccc(C(F)(F)F)cc1 + [c]1ccccc1 | 379.1 |
| C-C | FC(F)(F)c1cc[c]cc1 + [CH2]c1ccccc1 | 381.8 |
| C-C | F[C](F)F + [c]1ccc(Cc2ccccc2)cc1 | 464.8 |
| C-H | FC(F)(F)c1ccc(Cc2c[c]ccc2)cc1 + [H] | 471.2 |
| C-H | FC(F)(F)c1ccc(Cc2[c]cccc2)cc1 + [H] | 471.4 |
| C-H | FC(F)(F)c1ccc(Cc2cc[c]cc2)cc1 + [H] | 472.9 |
| C-H | FC(F)(F)c1c[c]c(Cc2ccccc2)cc1 + [H] | 473.3 |
| C-H | FC(F)(F)c1[c]cc(Cc2ccccc2)cc1 + [H] | 476.7 |
| C-F | [F] + F[C](F)c1ccc(Cc2ccccc2)cc1 | 500.1 |